Computed forces (±0.009 eV/Å), one bond to hydrogen stretched or pressed. Atoms in the order of the SMILES, hydrogens last

| molecule | bond | relaxed length (Å) | length (Å) | force on H, away from its neighbour (eV/Å) | energy above the relaxed shape (eV) |
| --- | --- | --- | --- | --- | --- |
| C#CCCNC(=O)C[N+](=O)[O-] | C3–H13 | 1.089 | 1.003 | 3.715 | 0.149 |
| COc1ccc(C2=C[C@H](NC(C)=O)C2)cc1 | C16–H31 | 1.080 | 0.951 | 6.700 | 0.382 |